One bond to hydrogen stretched or pressed: computed positions (Å) and forces (eV/Å, ±0.009); atoms in the order of the SMILES, hydrogens last

molecule	bond	relaxed length (Å)	length (Å)	force on H, away from its neighbour (eV/Å)	energy above the relaxed shape (eV)
CN(C)[C@H]1O[C@@H]1C1CCC1	C1–H12	1.10	1.20	-2.51	0.15

CN(C)[C@H]1O[C@@H]1C1CCC1

Positions:
C1 -2.93 0.66 0.00
N2 -2.23 -0.57 -0.33
C3 -2.68 -1.12 -1.60
C4 -0.82 -0.49 -0.28
O5 -0.13 0.58 -0.99
C6 -0.05 0.51 0.45
C7 1.29 0.21 1.02
C8 2.19 -0.86 0.35
C9 3.40 0.05 0.64
C10 2.43 1.23 0.78
H11 -4.00 0.47 -0.09
H12 -2.64 1.57 -0.73
H13 -2.73 0.95 1.03
H14 -2.52 -0.43 -2.44
H15 -3.74 -1.35 -1.53
H16 -2.14 -2.04 -1.80
H17 -0.35 -1.45 -0.46
H18 -0.59 1.31 0.94
H19 1.19 0.00 2.09
H20 1.98 -0.90 -0.72
H21 2.18 -1.86 0.76
H22 3.86 -0.20 1.59
H23 4.17 0.12 -0.12
H24 2.27 1.74 -0.17
H25 2.62 1.97 1.56

Forces:
C1 0.59 1.57 -1.37
N2 -0.06 0.20 -0.02
C3 -0.01 0.02 -0.02
C4 0.03 -0.01 0.00
O5 0.00 -0.02 0.00
C6 -0.01 0.01 0.01
C7 0.01 0.01 0.01
C8 0.02 0.03 -0.02
C9 -0.01 0.00 0.00
C10 0.00 -0.02 0.03
H11 0.04 0.07 -0.08
H12 -0.63 -1.89 1.53
H13 0.04 0.07 -0.08
H14 0.01 0.01 0.02
H15 -0.01 0.00 0.00
H16 0.01 -0.02 0.00
H17 -0.01 0.00 0.00
H18 0.00 0.00 -0.01
H19 0.00 0.00 0.00
H20 0.00 0.00 0.01
H21 0.00 -0.02 0.01
H22 0.00 0.00 0.00
H23 0.01 0.00 -0.01
H24 0.00 0.01 -0.02
H25 0.00 0.00 -0.01